A distorted molecule: calculated positions (Å) and forces (eV/Å, ±0.009); atoms in the order of the SMILES, hydrogens last

C=C/C=C/C=C/CC(C)=O

Energy above the relaxed shape: 1.199 eV

22
positions, forces
C -2.673 3.501 2.037 -0.835 -0.144 2.954
C -1.794 2.517 2.122 1.517 -2.045 1.648
C -1.116 1.931 0.991 -1.422 0.906 -1.807
C -0.259 0.920 0.996 1.756 -0.972 0.877
C 0.471 0.316 -0.128 -1.666 1.146 1.391
C 1.361 -0.663 -0.087 -0.239 0.743 4.501
C 2.010 -1.175 -1.225 -0.648 -2.244 -2.227
C 1.643 -2.662 -1.316 0.456 -1.277 -0.324
C 0.303 -3.020 -2.012 1.394 6.785 -1.234
O 2.404 -3.516 -0.870 -1.032 0.873 -0.439
H -3.192 3.830 2.955 0.450 -0.123 -0.565
H -3.054 3.905 1.169 -0.258 0.747 -1.928
H -1.517 1.980 3.106 -0.630 1.336 -1.325
H -1.492 2.337 0.039 0.458 -0.181 0.125
H 0.064 0.599 1.977 -0.034 -0.338 0.259
H 0.176 0.791 -1.016 -0.040 0.211 -1.654
H 1.667 -1.056 0.964 -0.557 0.489 -1.954
H 1.666 -0.709 -2.133 -0.137 0.408 -0.315
H 3.046 -1.130 -1.179 1.950 0.102 0.172
H 0.129 -3.995 -1.935 -1.127 -3.814 0.357
H 0.442 -2.672 -3.134 -0.304 -0.906 2.076
H -0.476 -2.266 -1.598 0.950 -1.700 -0.589

Bond to hydrogen, length, relaxed length, force on H away from its neighbour:
C1–H11 1.105 1.079 -0.718
C1–H12 1.030 1.083 2.012
C2–H13 1.155 1.084 -1.902
C3–H14 1.101 1.085 -0.331
C4–H15 1.082 1.086 0.325
C5–H16 1.049 1.087 1.506
C6–H17 1.163 1.085 -2.078
C7–H18 1.077 1.091 0.486
C7–H19 1.038 1.089 1.958
C9–H20 0.993 1.086 3.968
C9–H21 1.183 1.091 -2.271
C9–H22 1.160 1.090 -1.952